## Computed geometry (gas phase, Å, at the energy minimum)

18
C5H8O4S
O -0.805 0.348 -1.843
H 1.138 3.224 0.383
H 1.904 2.330 -0.961
O -0.063 0.991 1.614
C -1.633 -1.765 0.895
C -0.493 -0.452 -0.989
C 1.053 2.371 -0.287
H 1.645 -0.351 -1.122
H -2.598 -2.126 1.224
H 0.116 2.392 -0.834
C -1.460 -1.495 -0.539
S 1.089 0.955 0.759
H -2.287 -1.657 -1.218
C 0.881 -0.429 -0.350
H -1.047 -1.206 1.612
O 2.398 0.840 1.325
O -0.905 -2.663 0.063
H 1.067 -1.307 0.266
SMILES: CS(=O)(=O)CC(=O)[C@@H]1CO1